Proton affinities, calculated (gas phase, 298.15 K, ±0.5 kcal/mol):

COC(=O)CCCCCCc1ccccc1:

ion formed	atom	proton affinity (kcal/mol)
COC(=[OH+])CCCCCCc1ccccc1	O	210.0
C[OH+]C(=O)CCCCCCc1ccccc1	O	195.8

COC(=O)CCCCCCl:

ion formed	atom	proton affinity (kcal/mol)
COC(=[OH+])CCCCCCl	O	207.4
C[OH+]C(=O)CCCCCCl	O	187.9

COC(=O)CCCCCF:

ion formed	atom	proton affinity (kcal/mol)
COC(=[OH+])CCCCCF	O	201.5
C[OH+]C(=O)CCCCCF	O	192.0

COC(=O)CCCCCOC(C)=O:

ion formed	atom	proton affinity (kcal/mol)
COC(=[OH+])CCCCCOC(C)=O	O	218.4
COC(=O)CCCCCOC(C)=[OH+]	O	216.5